**Calculated enthalpies of homolysis (isolated molecules, 298.15 K, ±0.5 kcal/mol)**

CCC(N)CS(C)(=O)=O:

bond: radicals formed, enthalpy of homolysis (kcal/mol)
C-C: [CH3] + [CH2]C(N)CS(C)(=O)=O, 91.0
C-C: [CH2]C + CS(=O)(=O)C[CH]N, 78.7
C-N: CC[CH]CS(C)(=O)=O + [NH2], 85.1
C-C: CC[CH]N + [CH2]S(C)(=O)=O, 87.3
C-S: [CH2]C(N)CC + C[S](=O)=O, 73.5
C-S: CCC(N)C[S](=O)=O + [CH3], 72.0
C-H: [CH2]CC(N)CS(C)(=O)=O + [H], 100.9
C-H: C[CH]C(N)CS(C)(=O)=O + [H], 99.8
C-H: CC[C](N)CS(C)(=O)=O + [H], 88.5
N-H: CCC([NH])CS(C)(=O)=O + [H], 100.8
C-H: CCC(N)[CH]S(C)(=O)=O + [H], 100.3
C-H: [CH2]S(=O)(=O)CC(N)CC + [H], 104.5

CCC(N)O:

C-C: [CH3] + [CH2]C(N)O, 90.3
C-C: [CH2]C + N[CH]O, 86.1
C-N: CC[CH]O + [NH2], 88.8
C-O: CC[CH]N + [OH], 94.7
C-H: [CH2]CC(N)O + [H], 101.5
C-H: C[CH]C(N)O + [H], 99.8
C-H: CC[C](N)O + [H], 93.8
N-H: CCC([NH])O + [H], 101.3
O-H: CCC(N)[O] + [H], 105.6

CCC(N)[Si](C)(C)C:

C-C: [CH3] + [CH2]C(N)[Si](C)(C)C, 86.1
C-C: [CH2]C + C[Si](C)(C)[CH]N, 75.0
C-N: CC[CH][Si](C)(C)C + [NH2], 80.6
C-Si: CC[CH]N + C[Si](C)C, 79.1
C-Si: CCC(N)[Si](C)C + [CH3], 92.5
C-H: [CH2]CC(N)[Si](C)(C)C + [H], 100.7
C-H: C[CH]C(N)[Si](C)(C)C + [H], 96.5
C-H: CC[C](N)[Si](C)(C)C + [H], 85.4
N-H: CCC([NH])[Si](C)(C)C + [H], 94.4
C-H: [CH2][Si](C)(C)C(N)CC + [H], 100.9